# Reaction thermochemistry, computed (isolated molecules, 298.15 K, ±0.7 kcal/mol)

reaction: type; ΔH (kcal/mol); ΔG (kcal/mol)
- Clc1c[nH]c(-c2ccccc2)n1 + ClCl (chlorine) = Clc1nc(-c2ccccc2)[nH]c1Cl + Cl (hydrogen chloride): chlorination of the aromatic ring; -25.4; -24.9
- Clc1c[nH]c(Br)n1 + ClCl (chlorine) = Clc1nc(Br)[nH]c1Cl + Cl (hydrogen chloride): chlorination of the aromatic ring; -24.8; -24.4